## Effects of one substituent, calculated (isolated molecules, 298.15 K, from a machine-learned potential, ±0.6 kcal/mol)

### Deprotonation enthalpy

substituent: molecule; product; deprotonation enthalpy (kcal/mol)
2-hydroxyethyl: O=C(O)CCCCO; O=C(O)[CH-]CCCO; 357.2
fluoro: O=C(O)CCF; O=C(O)[CH-]CF; 357.4
trifluoromethyl: O=C(O)CCC(F)(F)F; O=C(O)[CH-]CC(F)(F)F; 358.4
hydroxymethyl: O=C(O)CCCO; O=C(O)[CH-]CCO; 358.7
phenyl: O=C(O)CCc1ccccc1; O=C(O)[CH-]Cc1ccccc1; 363.9
amino: NCCC(=O)O; NC[CH-]C(=O)O; 365.7
methoxymethyl: COCCCC(=O)O; COCC[CH-]C(=O)O; 366.5
isopropyl: CC(C)CCC(=O)O; CC(C)C[CH-]C(=O)O; 367.1

nitro: CC(=O)OCC(=O)C[N+](=O)[O-]; CC(=O)OCC(=O)[CH-][N+](=O)[O-]; 327.3
4-fluorophenyl: CC(=O)OCC(=O)Cc1ccc(F)cc1; CC(=O)OCC(=O)[CH-]c1ccc(F)cc1; 342.4
acetoxy: CC(=O)OCC(=O)COC(C)=O; CC(=O)O[CH-]C(=O)COC(C)=O; 352.7
benzyl: CC(=O)OCC(=O)CCc1ccccc1; CC(=O)OCC(=O)[CH-]Cc1ccccc1; 354.7
tert-butyl: CC(=O)OCC(=O)CC(C)(C)C; CC(=O)OCC(=O)[CH-]C(C)(C)C; 358.0
fluoro: CC(=O)OCC(=O)CF; CC(=O)OCC(=O)[CH-]F; 358.5
isopropyl: CC(=O)OCC(=O)CC(C)C; CC(=O)OCC(=O)[CH-]C(C)C; 359.2
ethyl: CCCC(=O)COC(C)=O; CC[CH-]C(=O)COC(C)=O; 360.4

### Proton affinity

substituent: molecule; product; proton affinity (kcal/mol)
methylsulfonyl: CS(=O)(=O)c1cccc(C(=O)CC2CC2)c1; CS(=O)(=O)c1cccc(C(=[OH+])CC2CC2)c1; 200.8
bromo: O=C(CC1CC1)c1cccc(Br)c1; [OH+]=C(CC1CC1)c1cccc(Br)c1; 209.1
vinyl: C=Cc1cccc(C(=O)CC2CC2)c1; C=Cc1cccc(C(=[OH+])CC2CC2)c1; 213.4
methyl: Cc1cccc(C(=O)CC2CC2)c1; Cc1cccc(C(=[OH+])CC2CC2)c1; 214.5
ethyl: CCc1cccc(C(=O)CC2CC2)c1; CCc1cccc(C(=[OH+])CC2CC2)c1; 214.7
isopropyl: CC(C)c1cccc(C(=O)CC2CC2)c1; CC(C)c1cccc(C(=[OH+])CC2CC2)c1; 215.0
amino: Nc1cccc(C(=O)CC2CC2)c1; Nc1cccc(C(=[OH+])CC2CC2)c1; 215.9
dimethylamino: CN(C)c1cccc(C(=O)CC2CC2)c1; CN(C)c1cccc(C(=[OH+])CC2CC2)c1; 218.6